# Computed geometry and vibrations (gas phase, Å, at the energy minimum)

## O=C1[C@@H](C2CC2)CC[C@H]1S, C8H12OS

Vibrational wavenumbers, cm⁻¹: 31, 67, 142, 148, 186, 262, 278, 295, 333, 398, 519, 538, 612, 634, 722, 776, 822, 839, 873, 881, 894, 929, 957, 986, 992, 1048, 1055, 1073, 1096, 1133, 1139, 1164, 1196, 1200, 1218, 1228, 1247, 1273, 1287, 1310, 1346, 1354, 1433, 1476, 1495, 1505, 1520, 1794, 2697, 2999, 3048, 3062, 3108, 3115, 3121, 3142, 3152, 3155, 3230, 3245
Zero-point energy: 483.2 kJ/mol
Entropy at 298.15 K (vibrations below 60 cm^-1 counted as 60): 414.5 J/(mol K)
Rotational constants (GHz): 2.072, 0.751, 0.667

22
O=C1[C@@H](C2CC2)CC[C@H]1S C8H12OS
H -0.134 -0.801 2.153
H 1.191 -1.856 -2.748
H -1.167 -0.942 -0.021
H -1.915 0.867 1.942
O -0.821 1.221 -1.792
S 0.602 3.112 0.493
H 0.202 -3.037 -0.051
H -0.538 -1.938 -2.192
H 1.934 -2.952 -0.604
C -0.674 1.009 -0.614
C 0.947 -2.517 -0.636
C 0.503 -1.863 -1.917
H 0.560 3.411 -0.812
C 0.836 -1.020 -0.724
C -0.897 1.222 1.773
C -0.264 -0.320 0.019
H -0.596 1.796 2.648
H 1.766 -0.468 -0.766
C -0.875 2.045 0.486
H 1.073 0.345 1.571
C 0.031 0.036 1.478
H -1.762 2.649 0.314

## Fc1cc(Nc2cncs2)c(OC(F)(F)F)[nH]1, C8H5F4N3OS

Vibrational wavenumbers, cm⁻¹: 23, 32, 35, 59, 79, 92, 186, 205, 226, 235, 276, 304, 320, 376, 398, 442, 462, 526, 538, 556, 603, 618, 621, 636, 645, 653, 694, 741, 759, 777, 785, 815, 842, 860, 876, 925, 1038, 1135, 1150, 1174, 1210, 1226, 1232, 1249, 1263, 1312, 1343, 1361, 1472, 1478, 1500, 1517, 1570, 1628, 1700, 3232, 3238, 3282, 3606, 3691
Zero-point energy: 357.8 kJ/mol
Entropy at 298.15 K (vibrations below 60 cm^-1 counted as 60): 520.3 J/(mol K)
Rotational constants (GHz): 0.584, 0.267, 0.197

22
Fc1cc(Nc2cncs2)c(OC(F)(F)F)[nH]1 C8H5F4N3OS
O -1.723 1.163 1.305
N -0.370 -0.657 -0.816
H 1.924 -1.474 0.724
C -0.498 1.298 0.697
C 0.329 -1.858 -0.694
C 1.429 1.075 -0.447
N 1.924 -3.433 -0.107
H -1.372 -0.740 -0.758
C 0.143 0.489 -0.196
F -2.951 1.065 -0.552
C 1.435 -2.157 0.049
C 1.202 -4.100 -0.951
H 1.373 -5.132 -1.214
N 0.317 2.367 1.007
F -3.851 1.517 1.351
H 2.200 0.702 -1.095
S -0.113 -3.223 -1.654
C -2.772 1.682 0.617
C 1.471 2.203 0.311
F -2.615 2.977 0.362
F 2.429 3.104 0.449
H 0.090 3.132 1.613

## c1ccc(OCC2CC2)cc1, C10H12O

Vibrational wavenumbers, cm⁻¹: 42, 61, 112, 133, 240, 256, 314, 407, 421, 483, 516, 595, 622, 703, 765, 781, 820, 826, 833, 866, 898, 939, 964, 978, 996, 1014, 1044, 1048, 1055, 1074, 1083, 1106, 1136, 1170, 1193, 1202, 1207, 1228, 1279, 1296, 1331, 1360, 1380, 1452, 1476, 1492, 1516, 1523, 1536, 1636, 1654, 2998, 3048, 3146, 3152, 3178, 3183, 3191, 3205, 3212, 3221, 3234, 3246
Zero-point energy: 514.8 kJ/mol
Entropy at 298.15 K (vibrations below 60 cm^-1 counted as 60): 410.5 J/(mol K)
Rotational constants (GHz): 3.801, 0.497, 0.455

23
c1ccc(OCC2CC2)cc1 C10H12O
C 0.594 2.296 -0.659
H -0.396 -3.304 3.238
C 0.415 0.901 -3.049
H 0.106 -0.850 -1.854
H -2.113 -0.904 2.271
C 0.020 -1.452 2.085
C 0.372 0.917 -0.643
H 0.742 2.790 -4.011
C -0.777 -2.671 2.452
H 0.900 -1.553 0.133
H 0.892 4.030 -1.866
H 0.659 2.818 0.284
C -1.276 -1.303 2.824
H 0.345 0.348 -3.976
H -1.286 -3.195 1.656
C 0.074 -1.053 0.649
O 0.259 0.354 0.589
H -1.236 -1.015 3.862
C 0.280 0.214 -1.842
C 0.723 2.963 -1.865
H -0.861 -1.329 0.149
C 0.637 2.268 -3.071
H 0.926 -1.270 2.645

## Oc1cnc(S)cn1, C4H4N2OS

Vibrational wavenumbers, cm⁻¹: 106, 177, 243, 342, 392, 427, 437, 463, 553, 649, 682, 778, 880, 909, 911, 937, 1039, 1154, 1175, 1230, 1301, 1343, 1424, 1500, 1592, 1637, 2722, 3190, 3202, 3794
Zero-point energy: 210.5 kJ/mol
Entropy at 298.15 K (vibrations below 60 cm^-1 counted as 60): 348.9 J/(mol K)
Rotational constants (GHz): 5.935, 1.047, 0.890

12
Oc1cnc(S)cn1 C4H4N2OS
H -1.393 -1.864 -2.144
S 0.879 1.188 2.657
C 0.401 0.522 -1.158
C 0.373 0.503 1.113
H 0.742 0.964 -2.083
O -0.826 -1.111 -2.345
C -0.465 -0.606 1.095
N 0.806 1.067 -0.018
H 1.613 2.149 2.089
N -0.873 -1.156 -0.052
H -0.815 -1.063 2.011
C -0.441 -0.593 -1.164

## NS(=O)(=O)[C@H](CO)c1ccccc1, C8H11NO3S

Vibrational wavenumbers, cm⁻¹: 38, 66, 80, 140, 179, 198, 216, 253, 290, 322, 344, 408, 410, 459, 481, 518, 540, 559, 626, 630, 647, 708, 710, 781, 858, 870, 900, 932, 989, 1004, 1010, 1020, 1050, 1070, 1089, 1099, 1114, 1167, 1176, 1201, 1210, 1217, 1280, 1307, 1335, 1366, 1380, 1410, 1452, 1488, 1515, 1535, 1589, 1632, 1653, 3022, 3070, 3105, 3183, 3188, 3197, 3205, 3212, 3536, 3651, 3771
Zero-point energy: 500.4 kJ/mol
Entropy at 298.15 K (vibrations below 60 cm^-1 counted as 60): 458.2 J/(mol K)
Rotational constants (GHz): 1.258, 0.513, 0.451

24
NS(=O)(=O)[C@H](CO)c1ccccc1 C8H11NO3S
H -0.579 -3.453 -0.950
C -0.864 2.848 -0.012
C 1.101 0.926 -0.425
H 1.151 -2.241 2.205
O -0.387 -2.955 -1.752
N 0.775 -1.392 1.809
H 0.794 -0.613 2.451
C 0.241 -1.762 -1.356
H 0.739 4.276 -0.054
C 1.449 2.269 -0.331
O -1.696 -0.941 1.957
H -1.631 3.591 0.149
C -0.234 0.534 -0.321
H 1.208 -1.955 -0.881
H -1.667 -0.986 -0.781
H 1.873 0.185 -0.575
O -0.829 -3.080 1.027
C 0.468 3.232 -0.124
C -0.635 -0.913 -0.430
S -0.725 -1.658 1.196
H 0.423 -1.185 -2.261
H -2.247 1.206 -0.013
C -1.212 1.507 -0.109
H 2.485 2.561 -0.420

## C=C[C@H](Br)OC(=O)Cc1ccc(F)cc1, C11H10BrFO2

Vibrational wavenumbers, cm⁻¹: 11, 21, 33, 46, 76, 101, 131, 180, 223, 289, 299, 324, 373, 402, 421, 425, 474, 525, 532, 604, 624, 646, 700, 736, 753, 804, 832, 849, 875, 914, 950, 959, 961, 978, 989, 1015, 1036, 1042, 1112, 1150, 1161, 1179, 1226, 1236, 1267, 1270, 1319, 1322, 1329, 1343, 1384, 1451, 1453, 1476, 1554, 1645, 1660, 1689, 1818, 3070, 3136, 3137, 3161, 3180, 3187, 3193, 3216, 3218, 3258
Zero-point energy: 490.2 kJ/mol
Entropy at 298.15 K (vibrations below 60 cm^-1 counted as 60): 513.2 J/(mol K)
Rotational constants (GHz): 0.991, 0.206, 0.187

25
C=C[C@H](Br)OC(=O)Cc1ccc(F)cc1 C11H10BrFO2
C 0.099 0.204 2.820
C 0.994 -0.779 -2.505
H 1.948 0.948 3.685
Br -0.188 -1.072 4.293
O -0.309 -0.384 1.620
C -1.612 -0.203 1.265
C 2.290 0.440 1.668
H 0.304 -2.176 -1.037
H -2.939 -0.735 -0.275
H 1.885 0.053 0.745
C -0.976 -0.459 -1.134
H 3.329 0.733 1.686
C 0.746 0.444 -3.099
C -1.194 0.770 -1.756
C -1.895 -0.919 -0.030
F 1.580 0.881 -4.056
H -0.548 1.037 3.078
H 1.846 -1.364 -2.816
C 0.123 -1.224 -1.516
H -1.762 -1.987 0.147
O -2.393 0.445 1.903
H -2.044 1.374 -1.466
H -0.491 2.180 -3.236
C 1.540 0.561 2.761
C -0.334 1.232 -2.745